Reaction thermochemistry, calculated (isolated molecules, 298.15 K, from a machine-learned potential, ±2 kJ/mol):

{"reaction": "CC1CC(O)CO1 + chlorine, ClCl -> CC1(Cl)CC(O)CO1 + hydrogen chloride, Cl", "reaction_enthalpy_kj_per_mol": -154}
{"reaction": "CC1CC(O)CO1 + chlorine, ClCl -> CC1CC(O)C(Cl)O1 + hydrogen chloride, Cl", "reaction_enthalpy_kj_per_mol": -147}
{"reaction": "CC1CC(O)CO1 -> CC1CC(=O)CO1 + hydrogen, [H][H]", "reaction_enthalpy_kj_per_mol": 59}
{"reaction": "CC1CC(O)CO1 -> CC1C=CCO1 + water, O", "reaction_enthalpy_kj_per_mol": 44}
{"reaction": "CC1CC(O)CO1 -> CC1CC=CO1 + water, O", "reaction_enthalpy_kj_per_mol": 30}
{"reaction": "CC1CC(S)CO1 + chlorine, ClCl -> CC1CC(S)C(Cl)O1 + hydrogen chloride, Cl", "reaction_enthalpy_kj_per_mol": -148}
{"reaction": "CC1CC(S)CO1 + chlorine, ClCl -> SC1COC(CCl)C1 + hydrogen chloride, Cl", "reaction_enthalpy_kj_per_mol": -118}